A distorted molecule, calculated positions (Å) and forces (eV/Å, ±0.009). Atoms in the order of the SMILES, hydrogens last

CCCOC(=N)C[N+](=O)[O-]:

Energy above the relaxed shape: 0.36 eV

{"atoms": ["C", "C", "C", "O", "C", "N", "C", "N", "O", "O", "H", "H", "H", "H", "H", "H", "H", "H", "H", "H"],
 "positions": [[2.74, -0.43, 1.01], [2.44, 0.08, -0.39], [1.09, -0.36, -0.9], [0.1, 0.25, -0.05], [-1.18, -0.06, -0.34], [-1.5, -0.8, -1.31], [-2.05, 0.59, 0.71], [-3.44, 0.78, 0.21], [-4.1, -0.23, 0.02], [-3.82, 1.92, 0.01], [3.62, -0.17, 1.29], [2.02, -0.03, 1.73], [2.68, -1.52, 1.05], [3.19, -0.3, -1.09], [2.5, 1.17, -0.42], [0.97, -1.44, -0.85], [0.91, -0.04, -1.92], [-2.5, -0.95, -1.34], [-2.12, -0.05, 1.58], [-1.67, 1.57, 0.96]],
 "forces": [[-5.53, -1.64, -1.74], [-0.08, -0.04, -0.01], [0.0, 0.01, -0.04], [0.01, 0.01, 0.01], [0.0, 0.0, 0.0], [-0.04, -0.02, -0.01], [0.0, -0.01, 0.02], [-0.02, -0.02, 0.0], [0.01, 0.03, 0.01], [0.01, -0.01, 0.0], [5.8, 1.73, 1.83], [-0.09, -0.04, -0.04], [-0.09, -0.02, -0.02], [0.0, -0.01, 0.0], [0.0, 0.0, 0.0], [0.01, 0.01, -0.01], [0.0, 0.0, 0.01], [0.03, 0.01, 0.0], [0.0, 0.0, 0.0], [0.0, 0.0, 0.0]]}